Geometry (computed, gas phase, Å, at the energy minimum):

38
C14H24
C 1.24 1.37 2.44
H -0.32 -3.28 -0.13
H -1.07 -0.20 1.98
H -0.11 2.62 1.35
H -2.02 -1.38 0.23
H 2.58 0.26 -0.55
C -0.36 0.01 -0.02
H -3.30 0.42 -0.60
C -0.17 1.73 1.99
C -1.07 -1.91 -1.60
H 0.38 1.93 -0.79
H 1.23 0.42 2.99
H 0.73 -1.30 1.26
H 2.96 -0.67 0.87
H -1.64 1.70 -2.61
H 1.58 2.13 3.15
C 1.23 -1.90 -0.71
H 0.32 -3.56 -1.74
H 1.58 -1.44 -1.64
C -1.60 1.42 -1.56
C 0.03 -2.78 -1.03
C 0.92 -0.80 0.30
C 2.22 0.02 0.45
H -2.89 -0.25 -2.16
H -1.97 2.28 -0.99
H 2.06 -2.50 -0.33
H -1.94 -2.50 -1.89
H 0.38 0.62 -1.95
C -2.46 0.17 -1.26
H -0.71 -1.42 -2.51
C -0.93 0.62 1.28
C 2.23 1.31 1.28
C -1.52 -0.85 -0.59
H 2.04 2.17 0.64
H 3.25 1.44 1.66
C -0.18 1.06 -1.12
H -0.76 2.02 2.86
H -1.94 1.00 1.07

Structure: C1CC[C@@H]2CCC[C@@H]3CCC[C@]23CC1

38
C14H24
H -2.15 1.31 -0.29
H -2.41 0.89 -2.54
C -0.19 0.57 0.10
H -2.22 -1.57 -2.30
H -1.58 -0.94 -3.80
H 1.59 -2.40 1.73
H -0.16 -2.71 -2.86
H 1.33 0.11 -1.32
C -0.44 0.36 1.63
H -0.46 -2.13 -0.39
C 0.33 2.03 0.00
C 1.48 -1.32 1.83
C 1.98 -0.60 0.57
H -0.63 -1.77 1.69
H -2.07 -0.43 -0.27
H -1.08 2.98 1.35
H 1.28 1.40 2.48
C -1.50 0.43 -2.15
H -0.24 1.75 3.31
H 2.80 -1.17 0.12
C -1.40 -0.98 -2.73
H 2.39 0.37 0.84
C 0.01 -1.00 2.14
C -1.54 0.46 -0.62
C 0.87 -0.40 -0.47
H 0.71 -1.20 -3.05
H 1.41 2.03 -0.12
H -1.52 0.44 1.80
C -0.02 2.69 1.34
C 0.36 -1.74 -1.01
C 0.20 1.56 2.33
H -0.67 1.05 -2.52
H 0.57 3.58 1.54
H -0.09 2.55 -0.86
H 2.11 -1.03 2.68
H 1.17 -2.47 -0.93
H -0.17 -1.07 3.22
C -0.08 -1.69 -2.47

Structure: C1CC[C@@H]2CCC[C@H]3CCC[C@@]23CC1

38
C14H24
H -3.02 -1.98 0.37
C 1.52 0.73 1.56
H 1.47 1.16 2.57
C -2.33 -1.14 0.45
C -0.04 -0.25 -0.26
H -1.43 1.34 -0.69
H 1.00 -2.72 -2.23
H -2.83 -0.29 -0.01
H -0.82 0.55 -2.13
H 2.17 -0.15 1.64
H -2.39 -1.66 2.57
H -0.00 2.83 -1.92
C 0.49 -1.76 -2.09
C 1.15 -0.96 -0.93
C 2.15 1.76 0.61
H 0.58 -1.22 -3.03
H 1.30 1.67 -2.01
H -2.54 0.05 2.26
H 2.84 2.38 1.18
H 1.92 -0.29 -1.30
C -2.01 -0.85 1.94
C -0.51 -0.65 2.21
H 1.62 -1.64 -0.22
H -0.51 1.19 1.23
C -1.03 -1.44 -0.26
C -1.00 -1.96 -1.70
H 2.76 1.25 -0.14
C 0.11 0.29 1.19
C 1.16 2.67 -0.12
H 0.40 3.04 0.57
H -0.38 -0.22 3.21
H -0.53 -2.22 0.32
H 1.71 3.54 -0.47
H 0.01 -1.61 2.23
C -0.52 0.91 -1.14
C 0.50 2.03 -1.36
H -1.66 -1.38 -2.35
H -1.31 -3.00 -1.76

Structure: C1CC[C@@H]2CCC[C@H]3CCC[C@]23CC1

39
C14H24O
H -1.65 -0.23 1.46
H 0.98 -2.54 -1.64
H -0.78 0.41 -3.05
H 0.36 1.94 -0.74
H -2.76 2.95 -1.11
C -2.62 1.08 -2.14
H 2.12 0.33 3.22
H 3.40 -0.94 1.53
H -0.67 1.21 3.06
C 1.39 0.76 2.52
H -1.13 -1.98 -1.85
C 1.66 0.24 1.09
O -1.57 1.70 -0.05
C -2.01 2.18 -1.30
H -0.43 -1.48 1.71
C 0.98 -2.02 -0.67
H 1.51 1.84 2.58
C 0.26 0.14 0.45
H 2.29 0.94 0.52
H -2.15 -0.63 -3.31
H 0.09 2.24 0.98
C -0.06 0.33 2.86
C -0.18 1.58 0.15
H 2.92 -2.77 -0.10
C -1.65 -0.03 -2.55
C 2.39 -1.10 1.16
C -0.58 -0.40 1.61
H -3.03 1.54 -3.04
C 2.40 -1.82 -0.18
C 0.23 -0.70 -0.84
H -1.91 -1.01 -0.64
C -1.17 -0.97 -1.43
H -0.10 -0.30 3.74
H 1.89 -1.74 1.90
H -1.18 2.65 -1.84
H -3.45 0.64 -1.59
H 2.96 -1.22 -0.91
H 0.44 -2.67 0.02
H 0.80 -0.13 -1.59

Structure: C1CC[C@@H]2CCC[C@@H]3CCC[C@]23COC1

39
C14H24O
H 2.37 -2.68 -0.81
H 0.49 2.40 1.90
C -0.16 2.01 -2.08
H 0.03 -0.45 2.77
C 1.48 -0.69 -0.58
H 0.83 3.79 -1.58
C -0.26 -1.83 0.48
H -0.48 3.41 -0.49
H 0.45 -1.94 1.31
C 0.88 1.67 1.18
C -1.98 -0.81 2.01
H -2.76 -0.19 1.56
O -1.20 1.15 -1.63
H -1.09 1.26 0.53
H -2.37 -1.17 2.96
C 0.19 -2.80 -0.60
C -1.65 -2.00 1.07
H 1.83 0.01 -1.33
H -1.83 -0.69 -1.23
H -0.56 -2.89 -1.38
C -0.77 0.09 2.25
C 1.41 2.44 -0.03
H 1.98 3.30 0.36
C -0.86 -0.20 -1.37
H 0.66 1.42 -2.50
H 1.71 1.18 1.68
H -1.05 0.92 2.90
C 0.03 -0.44 -0.12
H -1.69 -2.94 1.62
H 0.37 -3.80 -0.21
C 1.48 -2.14 -1.14
H -0.59 2.60 -2.88
H -2.40 -2.08 0.28
C -0.25 0.67 0.93
H 2.14 1.84 -0.58
H 2.16 -0.61 0.27
C 0.37 2.97 -1.02
H -0.39 -0.63 -2.26
H 1.50 -2.14 -2.22

Structure: C1CC[C@@H]2CCC[C@H]3CCC[C@]23COC1

41
C15H26
C -2.30 -0.66 1.55
H -2.72 -0.10 -0.50
C -0.30 1.04 -0.54
H -3.20 -1.25 1.72
H -0.62 -1.00 -1.06
H 2.51 0.83 -0.11
H 3.38 0.30 -1.52
H -1.10 1.63 1.40
H 0.56 1.65 -0.24
C -1.96 2.42 -1.76
H 4.43 -0.70 0.39
C 0.21 -1.03 0.91
C -1.15 -1.64 1.28
H -2.92 3.06 0.12
H 3.64 -1.96 -0.54
H 1.58 -1.64 -1.61
H -1.22 3.53 -0.06
H 2.65 -0.70 2.05
H 1.25 -0.08 -2.31
C -2.57 0.38 0.47
H -2.09 -0.13 2.48
H 0.07 2.03 -2.46
H 1.29 -2.81 0.30
H -0.99 0.64 -2.58
C 2.71 -1.54 1.35
H -1.93 3.31 -2.38
C -1.46 1.44 0.38
H -3.51 0.89 0.72
H -2.88 1.88 -2.01
C 3.45 -1.09 0.10
H -1.44 -2.32 0.48
C -1.95 2.74 -0.26
H 1.03 -2.65 2.02
H 3.31 -2.31 1.84
C 1.43 -0.58 -1.36
H 0.42 -0.21 1.62
C 0.15 -0.43 -0.52
C 2.72 -0.05 -0.73
H -1.03 -2.25 2.18
C 1.30 -2.09 1.13
C -0.74 1.50 -1.96

Structure: C1CC[C@@H]2CCC[C@@H]3CCC[C@@H]3[C@H]2CC1